# Isomers, computed (isolated molecules, 298.15 K, ±0.01 eV)

## C17H34N2S

isomer	enthalpy above the lowest of these (eV)
CCC1(CC)CCN[C@H](SC[C@H]2CCCC[C@H]2NC)C1	0.364
CCC1(CC)CCN[C@H](SC[C@@H]2CCCC[C@@H]2NC)C1	0.252
CCC1(CC)CCN[C@H](SC[C@@H]2CCCC[C@H]2NC)C1	0.105
CCC1(CC)CCN[C@H](SC[C@H]2CCCC[C@@H]2NC)C1	0.000

## C8H11N3S

isomer	enthalpy above the lowest of these (eV)
C(=N/C1CCCC1)/c1cnns1	0.189
C(=N\C1CCCC1)/c1cnns1	0.000

## C7H12O3

isomer	enthalpy above the lowest of these (eV)
O=C(O)[C@@H]1CC[C@H](O)CC1	0.023
O=C(O)[C@@H]1CC[C@@H](O)CC1	0.000

## C7H9BrO3

isomer	enthalpy above the lowest of these (eV)
C=CO[C@H](/C=C/Br)CC(=O)O	0.038
C=CO[C@H](/C=C\Br)CC(=O)O	0.000

## C16H30N4O4

isomer	enthalpy above the lowest of these (eV)
CON[C@H]1OCCCC[C@H]1NC(=O)N([C@H]1CCN1C=O)C(C)(C)C	0.098
CON[C@H]1OCCCC[C@H]1NC(=O)N([C@@H]1CCN1C=O)C(C)(C)C	0.068
CON[C@H]1OCCCC[C@@H]1NC(=O)N([C@@H]1CCN1C=O)C(C)(C)C	0.034
CON[C@H]1OCCCC[C@@H]1NC(=O)N([C@H]1CCN1C=O)C(C)(C)C	0.000

## C10H19OP

isomer	enthalpy above the lowest of these (eV)
CP(C)[C@H]1CC[C@H]2OCC[C@@H]2C1	0.130
CP(C)[C@H]1CC[C@@H]2OCC[C@H]2C1	0.070
CP(C)[C@H]1CC[C@@H]2OCC[C@@H]2C1	0.069
CP(C)[C@H]1CC[C@H]2OCC[C@H]2C1	0.000